Computed forces (±0.009 eV/Å), one bond to hydrogen stretched or pressed. Atoms in the order of the SMILES, hydrogens last

molecule                           bond     relaxed length (Å)  length (Å)  force on H, away from its neighbour (eV/Å)  energy above the relaxed shape (eV)
C=C/C=C(\[SiH3])C(=O)[N+](=O)[O-]  Si5–H17  1.47                1.30        4.98                                        0.38
C=C/C=C/CO[C@@H](C=C)[C@@H]1CO1    C10–H24  1.09                1.19        -2.69                                       0.16
C/N=C(\CCN)OC(F)(F)F               C4–H16   1.09                1.20        -2.64                                       0.16
O=C/C=C/C=C\c1ccco1                C3–H13   1.08                1.41        -4.75                                       1.04
N#CCC=C=C[N+](=O)[O-]              C6–H13   1.08                1.19        -2.86                                       0.17
NC[C@@H]1C[C@H]1/C=C\OC(F)(F)F     C4–H19   1.08                1.00        3.88                                        0.15